Conformers, computed (gas phase, atoms numbered as in the SMILES, hydrogens last, ±0.1 kcal/mol):

O=[N+]([O-])[C@@]1(B(O)O)CO[C@@H](F)C1

conformer  shape                                                                                                    ΔE (kcal/mol)
1          O1-N2-C4-B5 -116°; N2-C4-B5-O6 154°; C4-B5-O6-H13 175°; C4-B5-O7-H14 0°; hydrogen bond O7-H···O3 1.98 Å  0.00
2          O1-N2-C4-B5 -67°; N2-C4-B5-O6 33°; C4-B5-O6-H13 -1°; C4-B5-O7-H14 -175°; hydrogen bond O6-H···O1 2.03 Å  0.29
3          O1-N2-C4-B5 77°; N2-C4-B5-O6 -164°; C4-B5-O6-H13 -177°; C4-B5-O7-H14 180°                                5.42
4          O1-N2-C4-B5 70°; N2-C4-B5-O6 45°; C4-B5-O6-H13 -179°; C4-B5-O7-H14 -176°                                 7.18

O=[N+]([O-])[C@@]1(C(F)(F)F)CCNC1

conformer  shape                             ΔE (kcal/mol)
1          O1-N2-C4-C5 6°; N2-C4-C5-F6 59°   0.00
2          O1-N2-C4-C5 88°; N2-C4-C5-F6 65°  2.17

O=[N+]([O-])[C@@]1(C(F)F)CC[C@@H]2CCOC[C@@H]21

conformer  shape                                                                      ΔE (kcal/mol)
1          O1-N2-C4-C5 52°; N2-C4-C5-F6 59°; C9 on C10 axial; C4 on C15 equatorial    0.00
2          O1-N2-C4-C5 50°; N2-C4-C5-F6 54°; C9 on C10 equatorial; C4 on C15 axial    0.32
3          O1-N2-C4-C5 114°; N2-C4-C5-F6 172°; C9 on C10 axial; C4 on C15 equatorial  1.16
4          O1-N2-C4-C5 90°; N2-C4-C5-F6 -50°; C9 on C10 equatorial; C4 on C15 axial   1.26

O=[N+]([O-])[C@@]1(C(F)F)CC[C@@H]2CCOC[C@H]21

conformer  shape                                                                           ΔE (kcal/mol)
1          O1-N2-C4-C5 35°; N2-C4-C5-F6 -180°; C9 on C10 equatorial; C4 on C15 equatorial  0.00
2          O1-N2-C4-C5 179°; N2-C4-C5-F6 -73°; C9 on C10 equatorial; C4 on C15 equatorial  1.10
3          O1-N2-C4-C5 -152°; N2-C4-C5-F6 52°; C9 on C10 equatorial; C4 on C15 equatorial  3.36
4          O1-N2-C4-C5 26°; N2-C4-C5-F6 65°                                                5.83
5          O1-N2-C4-C5 -178°; N2-C4-C5-F6 169°                                             6.16

O=[N+]([O-])[C@@]1(C(F)F)CCO1

conformer  shape                               ΔE (kcal/mol)
1          O1-N2-C4-C5 48°; N2-C4-C5-F6 177°   0.00
2          O1-N2-C4-C5 111°; N2-C4-C5-F6 -43°  3.02

O=[N+]([O-])[C@@]1([C@@H](O)c2ccnnn2)O[C@@H]2SCNC[C@H]21

conformer  shape                                                                                                                                                  ΔE (kcal/mol)
1          O1-N2-C4-C5 165°; N2-C4-C5-O6 168°; C4-C5-O6-H21 -51°; C4-C5-C7-C8 -169°; O13 on C14 equatorial; C4 on C19 equatorial                                  0.00
2          O1-N2-C4-C5 -92°; N2-C4-C5-O6 -72°; C4-C5-O6-H21 111°; C4-C5-C7-C8 64°; O13 on C14 equatorial; C4 on C19 equatorial; hydrogen bond O6-H···N12 1.99 Å   0.08
3          O1-N2-C4-C5 64°; N2-C4-C5-O6 66°; C4-C5-O6-H21 39°; C4-C5-C7-C8 -107°; O13 on C14 equatorial; C4 on C19 equatorial; hydrogen bond O6-H···O13 2.24 Å    0.26
4          O1-N2-C4-C5 95°; N2-C4-C5-O6 68°; C4-C5-O6-H21 -34°; C4-C5-C7-C8 -96°; O13 on C14 equatorial; C4 on C19 equatorial; hydrogen bond O6-H···O3 2.08 Å     0.97
5          O1-N2-C4-C5 -149°; N2-C4-C5-O6 -76°; C4-C5-O6-H21 61°; C4-C5-C7-C8 -166°; O13 on C14 equatorial; C4 on C19 equatorial; hydrogen bond O6-H···O3 2.07 Å  1.55